# Conformers of CC/C=C/C=C\C=C\B(O)O, computed (gas phase, atoms numbered as in the SMILES, hydrogens last, ±0.004 eV)

conformer: shape | relative energy (eV)
- 1: C1-C2-C3-C4 118°; C3-C4-C5-C6 -180°; C5-C6-C7-C8 -180°; C7-C8-B9-O10 1°; C8-B9-O10-H23 180° | 0.000
- 2: C1-C2-C3-C4 119°; C3-C4-C5-C6 -180°; C5-C6-C7-C8 -180°; C7-C8-B9-O10 -177°; C8-B9-O10-H23 -180° | 0.027
- 3: C1-C2-C3-C4 119°; C3-C4-C5-C6 180°; C5-C6-C7-C8 -178°; C7-C8-B9-O10 -179°; C8-B9-O10-H23 -180° | 0.114
- 4: C1-C2-C3-C4 122°; C3-C4-C5-C6 -173°; C5-C6-C7-C8 38°; C7-C8-B9-O10 1°; C8-B9-O10-H23 -180° | 0.151